Conformers (calculated, isolated molecules, atoms numbered as in the SMILES, hydrogens last, from a machine-learned potential, ±0.4 kJ/mol)

NC(=O)[C@@H]1CNC[C@@H]2CCc3c[nH]cc3C[C@H]21:

conformer: shape | energy above the lowest (kJ/mol)
1: H18-N1-C2-O3 -178°; N1-C2-C4-C5 -107°; C2 on C4 equatorial; C9 on C8 equatorial; C16 on C17 equatorial | 0.0
2: H18-N1-C2-O3 -169°; N1-C2-C4-C5 77°; C2 on C4 equatorial; C9 on C8 equatorial; C16 on C17 equatorial | 3.0
3: H18-N1-C2-O3 177°; N1-C2-C4-C5 -113°; C2 on C4 equatorial; C9 on C8 equatorial; C16 on C17 equatorial | 10.4
4: H18-N1-C2-O3 -3°; N1-C2-C4-C5 -116°; C2 on C4 equatorial; C9 on C8 equatorial; C16 on C17 equatorial | 14.7
5: H18-N1-C2-O3 -171°; N1-C2-C4-C5 42°; hydrogen bond N1-H···N6 2.24 Å | 16.1

NC(=O)[C@@H]1CNC[C@H]2CCc3c[nH]cc3C[C@@H]21:

1: H18-N1-C2-O3 169°; N1-C2-C4-C5 46°; C2 on C4 axial; C9 on C8 equatorial; C16 on C17 equatorial; hydrogen bond N1-H···N6 2.04 Å | 0.0
2: H18-N1-C2-O3 177°; N1-C2-C4-C5 -119°; C2 on C4 axial; C9 on C8 equatorial; C16 on C17 equatorial | 9.4
3: H18-N1-C2-O3 -179°; N1-C2-C4-C5 33°; C2 on C4 axial; C9 on C8 equatorial; C16 on C17 equatorial; hydrogen bond N1-H···N6 2.06 Å | 10.1
4: H18-N1-C2-O3 -160°; N1-C2-C4-C5 67°; C2 on C4 axial; C9 on C8 equatorial; C16 on C17 equatorial | 24.8
5: H18-N1-C2-O3 -167°; N1-C2-C4-C5 -61°; C2 on C4 axial; C9 on C8 equatorial; C16 on C17 equatorial | 30.2

NC(=O)[C@@H]1CNC[C@H]2CCc3c[nH]cc3C[C@H]21:

1: H18-N1-C2-O3 -166°; N1-C2-C4-C5 21°; C2 on C4 axial; C9 on C8 equatorial; C16 on C17 axial; hydrogen bond N1-H···N6 2.04 Å | 0.0
2: H18-N1-C2-O3 5°; N1-C2-C4-C5 -163°; C2 on C4 axial; C9 on C8 equatorial; C16 on C17 axial; hydrogen bond N6-H···O3 2.26 Å | 8.8
3: H18-N1-C2-O3 5°; N1-C2-C4-C5 -113°; C2 on C4 equatorial; C9 on C8 axial; C16 on C17 equatorial | 12.5
4: H18-N1-C2-O3 1°; N1-C2-C4-C5 -110°; C2 on C4 equatorial; C9 on C8 axial; C16 on C17 equatorial | 12.5

NC(=O)[C@@H]1CNCC[C@@H]1OC[C@@H]1C[C@H](Cl)c2c(F)oc(C(=O)O)c21:

1: H25-N1-C2-O3 -170°; N1-C2-C4-C5 -2°; C8-C9-O10-C11 90°; C9-O10-C11-C12 -177°; O10-C11-C12-C13 69°; C2 on C4 equatorial; O10 on C9 axial; hydrogen bond N1-H···O22 2.18 Å; hydrogen bond O23-H···O3 1.90 Å | 0.0
2: H25-N1-C2-O3 166°; N1-C2-C4-C5 164°; C8-C9-O10-C11 149°; C9-O10-C11-C12 163°; O10-C11-C12-C13 55°; C2 on C4 axial; O10 on C9 equatorial; hydrogen bond N1-H···O10 1.99 Å | 4.0
3: H25-N1-C2-O3 3°; N1-C2-C4-C5 38°; C8-C9-O10-C11 154°; C9-O10-C11-C12 171°; O10-C11-C12-C13 -77°; C2 on C4 axial; O10 on C9 equatorial; hydrogen bond N1-H···N6 2.04 Å | 8.4
4: H25-N1-C2-O3 8°; N1-C2-C4-C5 170°; C8-C9-O10-C11 152°; C9-O10-C11-C12 -85°; O10-C11-C12-C13 -66°; C2 on C4 axial; O10 on C9 equatorial; hydrogen bond N1-H···O10 1.97 Å | 8.8
5: H25-N1-C2-O3 163°; N1-C2-C4-C5 -177°; C8-C9-O10-C11 65°; C9-O10-C11-C12 74°; O10-C11-C12-C13 174°; C2 on C4 axial; O10 on C9 equatorial; hydrogen bond N1-H···O10 2.02 Å | 10.4

NC(=O)[C@@H]1CNCC[C@@H]1OC[C@H]1C[C@@H](Cl)c2c(F)oc(C(=O)O)c21:

1: H25-N1-C2-O3 164°; N1-C2-C4-C5 -177°; C8-C9-O10-C11 82°; C9-O10-C11-C12 -168°; O10-C11-C12-C13 65°; C2 on C4 axial; O10 on C9 equatorial; hydrogen bond N1-H···O10 2.03 Å | 0.0
2: H25-N1-C2-O3 161°; N1-C2-C4-C5 -176°; C8-C9-O10-C11 67°; C9-O10-C11-C12 157°; O10-C11-C12-C13 -179°; C2 on C4 axial; O10 on C9 equatorial; hydrogen bond N1-H···O10 2.03 Å | 1.6
3: H25-N1-C2-O3 9°; N1-C2-C4-C5 -177°; C8-C9-O10-C11 80°; C9-O10-C11-C12 -166°; O10-C11-C12-C13 65°; C2 on C4 axial; O10 on C9 equatorial; hydrogen bond N1-H···O10 2.03 Å | 2.1
4: H25-N1-C2-O3 8°; N1-C2-C4-C5 -110°; C8-C9-O10-C11 144°; C9-O10-C11-C12 179°; O10-C11-C12-C13 165°; C2 on C4 axial; O10 on C9 equatorial; hydrogen bond N1-H···O22 2.26 Å; hydrogen bond O23-H···O3 2.17 Å | 2.4
5: H25-N1-C2-O3 8°; N1-C2-C4-C5 165°; C8-C9-O10-C11 157°; C9-O10-C11-C12 -118°; O10-C11-C12-C13 -59°; C2 on C4 axial; O10 on C9 equatorial; hydrogen bond N1-H···O10 1.95 Å | 9.5

NC(=O)[C@@H]1CNCC[C@@H]1OC[C@H]1C[C@H](Cl)c2c(F)oc(C(=O)O)c21:

1: H25-N1-C2-O3 177°; N1-C2-C4-C5 37°; C8-C9-O10-C11 168°; C9-O10-C11-C12 179°; O10-C11-C12-C13 -57°; C2 on C4 axial; O10 on C9 equatorial; hydrogen bond N1-H···N6 2.06 Å | 0.0
2: H25-N1-C2-O3 178°; N1-C2-C4-C5 36°; C8-C9-O10-C11 168°; C9-O10-C11-C12 -173°; O10-C11-C12-C13 -66°; C2 on C4 axial; O10 on C9 equatorial; hydrogen bond N1-H···N6 2.05 Å | 5.6
3: H25-N1-C2-O3 164°; N1-C2-C4-C5 168°; C8-C9-O10-C11 160°; C9-O10-C11-C12 -100°; O10-C11-C12-C13 -52°; C2 on C4 axial; O10 on C9 equatorial; hydrogen bond N1-H···O10 1.97 Å | 8.0
4: H25-N1-C2-O3 164°; N1-C2-C4-C5 169°; C8-C9-O10-C11 156°; C9-O10-C11-C12 173°; O10-C11-C12-C13 59°; C2 on C4 axial; O10 on C9 equatorial; hydrogen bond N1-H···O10 1.98 Å | 10.0
5: H25-N1-C2-O3 9°; N1-C2-C4-C5 178°; C8-C9-O10-C11 85°; C9-O10-C11-C12 86°; O10-C11-C12-C13 65°; C2 on C4 axial; O10 on C9 equatorial; hydrogen bond N1-H···O10 2.00 Å | 19.0